**Calculated enthalpies of homolysis (gas phase, 298.15 K, some bonds left out, from a machine-learned potential, ±0.6 kcal/mol)**

**CS(=O)(=O)C(CN)NC(=O)c1ccccc1**

bond  radicals formed                                           enthalpy of homolysis (kcal/mol)
C-S   C[S](=O)=O + NC[CH]NC(=O)c1ccccc1                         67.4
C-S   [CH3] (methyl radical) + NCC(NC(=O)c1ccccc1)[S](=O)=O     71.2
C-C   CS(=O)(=O)[CH]NC(=O)c1ccccc1 + [CH2]N                     80.1
C-N   [CH2]C(NC(=O)c1ccccc1)S(C)(=O)=O + [NH2] (amino radical)  90.0
C-H   CS(=O)(=O)C([CH]N)NC(=O)c1ccccc1 + [H] (hydrogen atom)    93.2
C-H   CS(=O)(=O)[C](CN)NC(=O)c1ccccc1 + [H] (hydrogen atom)     94.8
C-N   CS(=O)(=O)C([NH])CN + O=[C]c1ccccc1                       99.6
C-N   CS(=O)(=O)[CH]CN + [NH]C(=O)c1ccccc1                      101.3
N-H   CS(=O)(=O)C(C[NH])NC(=O)c1ccccc1 + [H] (hydrogen atom)    102.9
C-C   CS(=O)(=O)C(CN)N[C]=O + [c]1ccccc1 (phenyl radical)       103.3
C-H   [CH2]S(=O)(=O)C(CN)NC(=O)c1ccccc1 + [H] (hydrogen atom)   104.4
N-H   CS(=O)(=O)C(CN)[N]C(=O)c1ccccc1 + [H] (hydrogen atom)     111.0
C-H   CS(=O)(=O)C(CN)NC(=O)c1c[c]ccc1 + [H] (hydrogen atom)     112.9
C-H   CS(=O)(=O)C(CN)NC(=O)c1cc[c]cc1 + [H] (hydrogen atom)     112.9
C-H   CS(=O)(=O)C(CN)NC(=O)c1[c]cccc1 + [H] (hydrogen atom)     114.6

**C#CCC(=O)C=CCC**

bond  radicals formed                             enthalpy of homolysis (kcal/mol)
C-C   C#C[CH2] + CCC=C[C]=O                       70.7
C-C   C#CCC(=O)C=C[CH2] + [CH3] (methyl radical)  72.2
C-H   C#CCC(=O)C=C[CH]C + [H] (hydrogen atom)     81.5
C-H   C#C[CH]C(=O)C=CCC + [H] (hydrogen atom)     83.7
C-C   C#CC[C]=O + [CH]=CCC                        98.4
C-C   [CH]=CC(=O)CC#C + [CH2]C (ethyl radical)    101.7
C-H   C#CCC(=O)C=CC[CH2] + [H] (hydrogen atom)    102.1
C-H   C#CCC(=O)C=[C]CC + [H] (hydrogen atom)      108.1
C-H   C#CCC(=O)[C]=CCC + [H] (hydrogen atom)      109.2
C-C   [C]#C + [CH2]C(=O)C=CCC                     117.8
C-H   [C]#CCC(=O)C=CCC + [H] (hydrogen atom)      133.5

**N#CC1CC(Cc2ccccc2)C(=O)O1**

bond  radicals formed                                     enthalpy of homolysis (kcal/mol)
C-C   N#CC1C[CH]C(=O)O1 + [CH2]c1ccccc1 (benzyl radical)  74.9
C-H   N#C[C]1CC(Cc2ccccc2)C(=O)O1 + [H] (hydrogen atom)   88.9
C-H   N#CC1CC([CH]c2ccccc2)C(=O)O1 + [H] (hydrogen atom)  89.7
C-H   N#CC1C[C](Cc2ccccc2)C(=O)O1 + [H] (hydrogen atom)   92.0
C-H   N#CC1[CH]C(Cc2ccccc2)C(=O)O1 + [H] (hydrogen atom)  100.2
C-C   [CH2]C1CC(C#N)OC1=O + [c]1ccccc1 (phenyl radical)   104.5
C-H   N#CC1CC(Cc2c[c]ccc2)C(=O)O1 + [H] (hydrogen atom)   112.8
C-H   N#CC1CC(Cc2[c]cccc2)C(=O)O1 + [H] (hydrogen atom)   112.9
C-H   N#CC1CC(Cc2cc[c]cc2)C(=O)O1 + [H] (hydrogen atom)   113.0
C-C   [C]#N + O=C1O[CH]CC1Cc1ccccc1                       113.3

**C=CN(C)N(CC)c1c[nH]nc1C(=O)OC**

bond  radicals formed                                            enthalpy of homolysis (kcal/mol)
N-N   C=C[N]C + CC[N]c1c[nH]nc1C(=O)OC                           39.6
C-N   C=C[N]N(CC)c1c[nH]nc1C(=O)OC + [CH3] (methyl radical)      58.8
C-N   C=CN(C)[N]c1c[nH]nc1C(=O)OC + [CH2]C (ethyl radical)       60.3
C-N   [CH]=C (vinyl radical) + CCN([N]C)c1c[nH]nc1C(=O)OC        81.3
C-C   [CH2]N(c1c[nH]nc1C(=O)OC)N(C)C=C + [CH3] (methyl radical)  83.2
C-N   C=CN(C)[N]CC + COC(=O)c1[c]c[nH]n1                         84.6
C-O   C=CN(C)N(CC)c1c[nH]nc1C([O])=O + [CH3] (methyl radical)    87.1
N-H   C=CN(C)N(CC)C1=C[N]N=C1C(=O)OC + [H] (hydrogen atom)       91.3
C-H   [CH2]N(C=C)N(CC)c1c[nH]nc1C(=O)OC + [H] (hydrogen atom)    92.1
C-H   C=CN(C)N([CH]C)c1c[nH]nc1C(=O)OC + [H] (hydrogen atom)     92.8
C-O   C=CN(C)N(CC)c1c[nH]nc1[C]=O + C[O] (methoxy radical)       98.4
C-H   [CH2]CN(c1c[nH]nc1C(=O)OC)N(C)C=C + [H] (hydrogen atom)    102.2
C-H   C=[C]N(C)N(CC)c1c[nH]nc1C(=O)OC + [H] (hydrogen atom)      106.6
C-C   C=CN(C)N(CC)c1[c]n[nH]c1 + CO[C]=O                         109.1
C-H   [CH]=CN(C)N(CC)c1c[nH]nc1C(=O)OC + [H] (hydrogen atom)     112.8
C-H   C=CN(C)N(CC)c1[c][nH]nc1C(=O)OC + [H] (hydrogen atom)      115.1

**CC#C[SiH2]C**

bond  radicals formed                        enthalpy of homolysis (kcal/mol)
C-Si  CC#C[SiH2] + [CH3] (methyl radical)    89.2
C-H   [CH2]C#C[SiH2]C + [H] (hydrogen atom)  90.5
Si-H  CC#C[SiH]C + [H] (hydrogen atom)       92.0
C-H   [CH2][SiH2]C#CC + [H] (hydrogen atom)  101.8
C-C   [CH3] (methyl radical) + [C]#C[SiH2]C  124.8
C-Si  [C]#CC + C[SiH2]                       130.0

**Sc1cc(-c2ccccc2)c(C2CC2)o1**

bond  radicals formed                                        enthalpy of homolysis (kcal/mol)
S-H   [S]c1cc(-c2ccccc2)c(C2CC2)o1 + [H] (hydrogen atom)     70.2
C-H   Sc1cc(-c2ccccc2)c([C]2CC2)o1 + [H] (hydrogen atom)     94.3
C-S   [SH] (sulfanyl radical) + [c]1cc(-c2ccccc2)c(C2CC2)o1  95.1
C-H   Sc1cc(-c2ccccc2)c(C2[CH]C2)o1 + [H] (hydrogen atom)    108.7
C-H   Sc1cc(-c2[c]cccc2)c(C2CC2)o1 + [H] (hydrogen atom)     112.1
C-H   Sc1cc(-c2c[c]ccc2)c(C2CC2)o1 + [H] (hydrogen atom)     112.5
C-H   Sc1cc(-c2cc[c]cc2)c(C2CC2)o1 + [H] (hydrogen atom)     113.0
C-H   Sc1[c]c(-c2ccccc2)c(C2CC2)o1 + [H] (hydrogen atom)     120.1
C-C   Sc1cc(-c2ccccc2)[c]o1 + [CH]1CC1                       121.8
C-C   Sc1c[c]c(C2CC2)o1 + [c]1ccccc1 (phenyl radical)        125.2